Electron affinities of radicals, computed (gas phase, 298.15 K, ±2 kJ/mol)

{"radical": "COCC[C](CS)C(=O)OC", "anion": "COCC[C-](CS)C(=O)OC", "electron_affinity_kj_per_mol": 173}
{"radical": "COCCC(C[S])C(=O)OC", "anion": "COCCC(C[S-])C(=O)OC", "electron_affinity_kj_per_mol": 219}
{"radical": "COCCC(C[N+](=O)[O-])[N]C(C)=O", "anion": "COCCC(C[N+](=O)[O-])[N-]C(C)=O", "electron_affinity_kj_per_mol": 316}
{"radical": "[CH2]C(=O)NC(CCOC)C[N+](=O)[O-]", "anion": "[CH2-]C(=O)NC(CCOC)C[N+](=O)[O-]", "electron_affinity_kj_per_mol": 192}